Calculated positions (bohr), relaxed molecules. Atoms in no particular order

26
C9H11NO5
C 5.020 3.176 2.422
H -4.535 2.364 2.237
H -5.024 -5.343 -1.201
H 1.339 2.370 3.945
O -0.778 0.474 -0.323
H -0.891 -1.317 3.112
C -4.295 -1.941 0.892
O -3.105 1.751 3.192
H 2.372 0.679 -3.894
C 6.551 3.186 0.295
C 5.598 2.299 -1.992
H 5.735 3.882 4.202
H 8.468 3.882 0.409
H 6.774 2.292 -3.661
O -6.153 -0.453 -0.297
O -0.207 -4.247 -3.716
H -1.984 -5.272 0.265
H -5.654 -0.266 -2.045
C 2.541 2.296 2.302
H -5.182 -2.755 2.566
C 3.141 1.400 -2.143
N -2.271 -3.404 -3.173
O -3.538 -2.018 -4.534
C -3.414 -4.167 -0.705
C 1.628 1.400 0.008
C -2.136 -0.272 1.837

SMILES: O=[N+]([O-])C[C@H](O)[C@H](O)Oc1ccccc1


23
C10H10ClNO
H -2.384 4.909 -3.478
C -3.902 3.968 0.157
C -2.372 3.570 -1.938
H 5.514 3.320 0.525
H 4.326 -4.258 -0.749
H -2.437 -1.198 3.591
C 0.794 -2.587 -0.150
N 4.524 1.731 0.831
C -0.566 -5.071 0.043
C -0.828 -0.300 -0.032
H -1.585 -5.207 1.828
H -1.963 -5.243 -1.461
H 0.749 -6.646 -0.080
H 2.926 1.833 1.842
O 6.712 -0.251 -2.250
C 4.963 -0.243 -0.754
Cl -5.808 6.621 0.276
C -3.936 2.264 2.151
H 0.362 1.117 -3.637
C 3.302 -2.505 -0.500
H -5.140 2.606 3.762
C -0.840 1.441 -2.016
C -2.409 0.130 2.036

SMILES: C/C(=C/C(N)=O)c1ccc(Cl)cc1


24
C10H8FNO4
O -1.503 0.062 -5.063
H 6.808 -1.551 -1.827
C 0.667 0.267 -1.246
C -4.082 -0.495 -1.484
C 5.141 -0.621 -1.118
H -7.959 -0.315 3.299
C -1.785 -0.076 -2.527
C 2.794 -0.938 -2.240
H 3.486 3.432 3.577
O 9.594 0.176 1.256
H 2.605 -2.128 -3.886
C 0.907 1.848 0.847
N 7.799 1.313 2.161
C 5.316 0.952 0.967
H -7.406 -3.552 2.607
C -7.337 -1.638 1.853
H -3.105 -0.272 -5.858
O 7.914 2.725 3.983
C -4.614 -1.027 1.171
F -8.971 -1.481 -0.180
O -3.092 -1.080 2.895
C 3.248 2.211 1.963
H -0.732 2.798 1.596
H -5.687 -0.611 -2.747

SMILES: O=C(/C=C(/O)c1ccc([N+](=O)[O-])cc1)CF


24
C7H14O2Si
H -4.146 2.967 -5.384
C -1.125 2.810 -1.204
H -2.305 -2.856 -0.872
C -2.069 -0.139 2.177
C 1.300 -3.405 0.823
H 0.426 3.890 -0.356
H -3.465 3.771 2.088
H -4.916 1.725 -0.088
O 1.338 -0.195 -3.662
C -3.119 2.196 0.815
C -0.866 -1.705 0.072
H -3.516 -1.172 3.212
C -0.004 0.256 -1.872
H 6.202 -3.980 0.774
H 4.977 -4.903 3.765
H 6.678 -2.023 3.462
H -3.561 6.902 -3.212
H 0.656 -4.914 2.090
H -0.602 0.431 3.508
Si -2.284 4.569 -4.058
H -0.199 5.231 -5.774
O 3.138 -1.906 2.042
C 5.359 -3.289 2.530
H 2.103 -4.270 -0.877

SMILES: COC[C@H]1CC[C@H]([SiH3])C1=O